Bonds broken and formed, calculated (gas phase, 298.15 K, bond dissociation enthalpies in kcal/mol, machine-learned potential, ±0.5 kcal/mol)

OCC1CCCCS1 + [H][H] (hydrogen) → C1CCSCC1 + CO (methanol); broken C-C in OCC1CCCCS1 81.0, H-H in [H][H] (hydrogen) 104.1; formed C-H in C1CCSCC1 93.3, C-H in CO (methanol) 96.0; ΔH 185.1 - 189.3 = -4.2 kcal/mol